## Computed dissociation curves (gas phase, molecules kept rigid in the shapes that they have in contact, zero with the same shapes far apart, machine-learned potential, ±0.4 kJ/mol)

### [SiH3][C@@H]1C=CCC1 and Cl, C···Cl

distance (Å): energy (kJ/mol)
- 3.16: -7.4
- 3.36: -16.4
- 3.56: -18.5
- 3.76: -17.4
- 3.96: -15.1
- 4.26: -11.2
- 4.56: -7.9
- 5.06: -4.3
- 5.56: -2.4
- 6.56: -0.8
- 7.56: -0.3
- 9.56: 0.0

### CN=C=O and c1cc[nH]c1, C···N

- 2.63: -12.1
- 2.83: -24.3
- 3.03: -27.0
- 3.23: -25.5
- 3.43: -22.5
- 3.73: -17.6
- 4.03: -13.5
- 4.53: -8.6
- 5.03: -5.7
- 6.03: -2.8
- 7.03: -1.6
- 9.03: -0.6

### CNC and C1CO1, N···C

- 2.95: -6.4
- 3.15: -15.2
- 3.35: -17.1
- 3.55: -16.1
- 3.75: -13.9
- 4.05: -10.5
- 4.35: -7.6
- 4.85: -4.4
- 5.35: -2.7
- 6.35: -1.1
- 7.35: -0.6
- 9.35: -0.2